A distorted molecule, computed forces (eV/Å, ±0.009) and positions (Å). Atoms in the order of the SMILES, hydrogens last

**N#CC(O)(O)CS**

Energy above the relaxed shape: 3.383 eV

atom Fx Fy Fz x y z
N1 10.595 -3.410 3.995 -2.913 1.040 -0.656
C2 -11.342 4.623 -4.361 -1.693 0.660 -0.195
C3 -5.285 -3.513 -2.304 -0.331 0.286 0.299
O4 0.143 -2.802 2.136 -0.618 -0.892 0.928
O5 5.260 3.368 2.565 0.115 1.185 1.066
C6 5.367 4.043 -4.228 0.337 -0.192 -0.892
S7 0.053 4.622 -3.073 2.168 -0.508 -0.445
H8 -0.111 0.160 -0.028 -0.918 -0.736 1.828
H9 -2.183 0.545 -0.040 1.134 1.007 1.133
H10 -0.708 -0.207 0.694 0.013 -0.970 -1.567
H11 -0.649 -2.499 1.564 0.514 0.805 -1.604
H12 -1.139 -4.931 3.080 1.855 -1.488 0.151